Calculated positions (Å) and forces (eV/Å, ±0.009), distorted molecules. Atoms in the order of the SMILES, hydrogens last

## C=C(/C=C\C(N)=O)C(=O)O

Energy above the relaxed shape: 0.675 eV

atom,x (Å),y (Å),z (Å),Fx (eV/Å),Fy (eV/Å),Fz (eV/Å)
C1,0.581,0.768,-2.455,-0.201,2.345,1.736
C2,0.048,0.470,-1.247,0.493,0.124,-0.918
C3,-0.411,-0.878,-0.990,0.153,-1.116,3.420
C4,-0.367,-1.533,0.247,-0.660,0.441,-2.638
C5,0.276,-0.974,1.451,2.056,1.212,-0.349
N6,-0.193,-1.418,2.647,-2.847,-3.726,-6.606
O7,1.261,-0.204,1.359,-1.822,-1.254,0.320
C8,-0.168,1.525,-0.228,0.219,-0.322,0.088
O9,-1.061,1.484,0.588,0.487,0.445,-0.343
O10,0.725,2.542,-0.339,-1.098,0.011,0.747
H11,0.624,0.045,-3.208,0.228,-0.822,-1.056
H12,0.924,1.821,-2.608,-0.244,-1.257,-0.185
H13,-0.841,-1.393,-1.808,-0.290,-0.537,-0.635
H14,-0.823,-2.540,0.280,0.364,0.649,0.169
H15,0.086,-0.985,3.374,2.355,3.634,6.317
H16,-1.115,-1.832,2.637,0.356,0.150,0.238
H17,0.402,3.150,0.351,0.452,0.021,-0.305

## COC(=O)/C=C/C=C/C=C\CC#N

Energy above the relaxed shape: 0.403 eV

atom,x (Å),y (Å),z (Å),Fx (eV/Å),Fy (eV/Å),Fz (eV/Å)
C1,1.434,5.479,-0.556,-0.987,1.433,-0.385
O2,1.255,4.201,-1.100,0.215,-1.111,-0.887
C3,0.872,3.227,-0.238,0.644,1.088,-1.370
O4,0.675,3.474,0.902,-0.498,-0.019,2.218
C5,0.769,1.938,-0.890,0.196,-0.397,-2.300
C6,0.363,0.850,-0.251,-0.424,0.339,3.053
C7,0.208,-0.471,-0.786,-0.096,0.200,0.636
C8,-0.208,-1.507,-0.019,0.206,-0.607,-1.718
C9,-0.377,-2.829,-0.619,-0.830,-0.772,3.572
C10,-0.783,-3.943,0.081,0.609,0.603,-2.730
C11,-1.116,-4.011,1.511,-0.787,-0.234,0.608
C12,-2.500,-4.491,1.712,0.883,0.491,-0.183
N13,-3.580,-4.864,1.830,-0.725,-0.284,0.119
H14,1.725,6.152,-1.385,-0.143,-0.585,0.402
H15,0.463,5.838,-0.157,0.722,-0.123,0.029
H16,2.200,5.507,0.199,0.163,-0.136,0.409
H17,0.985,1.865,-1.973,-0.032,0.326,0.752
H18,0.156,1.038,0.868,0.182,-0.625,-1.729
H19,0.449,-0.589,-1.831,-0.056,-0.271,-0.164
H20,-0.438,-1.385,1.015,-0.061,0.305,0.492
H21,-0.157,-2.958,-1.619,0.394,-0.076,-1.940
H22,-0.884,-4.860,-0.544,0.030,0.613,0.874
H23,-0.489,-4.730,2.016,0.391,-0.189,0.203
H24,-1.004,-3.057,2.016,0.000,0.034,0.038

## Cl[C@@H](CCc1ccccc1)[C@@H]1CO1

Energy above the relaxed shape: 1.500 eV

atom,x (Å),y (Å),z (Å),Fx (eV/Å),Fy (eV/Å),Fz (eV/Å)
Cl1,0.887,-1.152,2.667,-0.166,-0.927,0.646
C2,0.801,0.166,1.546,-1.147,2.878,1.460
C3,-0.623,0.805,1.457,0.174,-3.488,2.583
C4,-1.596,-0.243,0.877,-2.081,2.221,-0.943
C5,-1.302,-0.593,-0.577,3.017,-6.190,5.428
C6,-1.347,0.168,-1.606,-3.043,4.931,-3.512
C7,-1.060,-0.248,-2.905,0.122,1.763,-0.828
C8,-0.495,-1.460,-3.099,1.076,-1.355,0.376
C9,-0.258,-2.356,-2.018,-1.224,1.953,1.029
C10,-0.656,-1.903,-0.724,-0.168,-0.290,-1.814
C11,1.721,1.257,2.034,1.648,-1.858,-2.779
C12,2.387,2.108,1.083,2.034,0.302,1.457
O13,3.150,1.011,1.805,-1.643,1.226,-0.809
H14,1.076,-0.186,0.610,0.763,-0.599,-1.700
H15,-0.905,1.127,2.501,0.047,-0.388,-1.057
H16,-0.594,1.624,0.857,0.236,2.406,-1.781
H17,-2.631,0.238,0.807,1.104,-0.617,0.629
H18,-1.645,-1.101,1.533,-0.053,-0.258,-0.149
H19,-1.928,1.129,-1.466,1.008,-0.747,-0.358
H20,-1.197,0.470,-3.752,0.123,-0.837,0.881
H21,-0.076,-1.698,-4.051,-0.184,-0.340,-0.642
H22,0.154,-3.323,-2.242,0.210,-0.172,0.351
H23,-0.518,-2.584,0.119,-0.139,0.454,-0.099
H24,1.592,1.641,2.956,-0.942,0.988,3.024
H25,2.292,1.920,0.056,-0.179,-0.226,-1.222
H26,2.770,3.113,1.362,-0.593,-0.827,-0.172

## FCc1cccc(CF)c1

Energy above the relaxed shape: 4.417 eV

atom,x (Å),y (Å),z (Å),Fx (eV/Å),Fy (eV/Å),Fz (eV/Å)
F1,0.645,-3.389,-1.095,1.625,2.658,-1.213
C2,1.173,-1.936,-1.382,-10.227,-2.774,1.876
C3,0.375,-1.107,-0.370,0.741,3.638,-1.812
C4,-0.676,-1.561,0.400,-0.872,-1.403,2.333
C5,-1.466,-0.623,1.358,2.978,-2.594,-3.632
C6,-1.103,0.726,1.158,-4.473,-4.151,4.130
C7,-0.249,1.133,0.259,6.784,4.904,-4.196
C8,0.148,2.646,0.142,-0.113,-1.518,4.791
F9,1.114,2.894,-0.732,0.478,0.374,-1.385
C10,0.684,0.479,-0.513,-6.885,-8.833,5.075
H11,2.082,-1.940,-1.201,8.532,-0.383,1.764
H12,0.961,-1.720,-2.388,-0.571,0.086,-1.189
H13,-0.810,-2.773,0.487,0.116,3.393,-0.337
H14,-2.163,-1.219,2.003,0.611,1.642,-0.373
H15,-1.587,1.338,1.871,-0.265,1.437,0.198
H16,0.507,3.021,1.161,-0.271,-0.664,-1.119
H17,-0.755,3.115,0.032,-1.951,2.026,-1.391
H18,1.355,0.676,-1.177,3.763,2.163,-3.523

## C[S@@](=O)/C=C(/Br)C1CC1

Energy above the relaxed shape: 0.145 eV

atom,x (Å),y (Å),z (Å),Fx (eV/Å),Fy (eV/Å),Fz (eV/Å)
C1,-1.781,-2.342,-0.975,-0.364,-1.332,1.533
S2,-1.340,-0.967,0.055,0.699,-0.333,1.239
O3,-1.536,-1.432,1.481,0.113,0.411,-1.243
C4,0.435,-1.116,-0.308,-0.768,1.338,0.416
C5,1.149,0.018,-0.399,0.487,-1.049,-0.099
Br6,3.015,-0.204,-0.803,-0.058,-0.010,0.022
C7,0.766,1.426,-0.256,-0.306,-0.593,-0.267
C8,-0.117,1.858,0.877,-0.430,0.655,-0.399
C9,1.337,2.222,0.861,0.108,0.449,-0.003
H10,-2.859,-2.467,-0.872,0.075,-0.059,0.054
H11,-1.262,-3.250,-0.569,-0.455,0.778,-0.486
H12,-1.553,-2.150,-1.983,0.477,0.233,-1.267
H13,0.849,-2.106,-0.312,0.158,-0.228,-0.141
H14,0.661,1.910,-1.208,-0.063,0.363,-0.218
H15,-0.416,1.092,1.563,-0.136,-0.133,0.280
H16,-0.875,2.614,0.641,0.429,-0.348,0.239
H17,1.643,3.230,0.612,-0.111,-0.053,0.162
H18,1.979,1.702,1.545,0.145,-0.089,0.176

## CC(=O)OC[C@@H](OC(C)=O)c1ccccc1

Energy above the relaxed shape: 0.552 eV

atom,x (Å),y (Å),z (Å),Fx (eV/Å),Fy (eV/Å),Fz (eV/Å)
C1,-0.428,-4.227,0.071,0.100,2.301,-1.168
C2,-1.062,-2.808,-0.028,0.661,-1.402,1.558
O3,-1.913,-2.379,0.728,0.637,-0.120,-1.144
O4,-0.409,-2.119,-0.973,-0.587,1.468,-0.208
C5,-0.766,-0.690,-1.024,-1.587,-1.701,0.912
C6,-0.115,0.061,0.082,1.231,-1.180,0.730
O7,1.322,-0.069,-0.057,-0.831,2.083,-1.633
C8,1.960,-0.997,0.593,1.679,0.022,-0.552
C9,3.433,-0.949,0.263,0.506,2.026,-0.592
O10,1.446,-1.746,1.346,-0.772,-1.672,1.617
C11,-0.510,1.454,0.074,-1.298,2.871,0.350
C12,-1.551,1.927,0.927,1.054,-0.237,-1.281
C13,-1.991,3.247,0.839,-0.047,-0.798,0.742
C14,-1.393,4.141,-0.011,0.200,0.741,-0.670
C15,-0.369,3.713,-0.858,-0.283,0.359,0.118
C16,0.033,2.391,-0.812,1.161,-0.701,-0.613
H17,-1.083,-4.836,0.593,-1.193,-1.248,0.866
H18,-0.247,-4.569,-0.942,0.076,-0.250,0.031
H19,0.510,-4.152,0.608,0.107,0.190,0.003
H20,-0.480,-0.360,-1.983,0.435,0.411,-1.011
H21,-1.869,-0.597,-0.886,0.772,-0.095,-0.251
H22,-0.358,-0.356,1.041,-0.329,-0.473,0.290
H23,3.837,0.055,0.648,-0.482,-1.558,-0.301
H24,3.957,-1.782,0.693,0.163,-0.189,0.221
H25,3.618,-0.885,-0.838,-0.369,-0.269,0.892
H26,-2.006,1.237,1.598,-0.315,-0.331,0.474
H27,-2.778,3.564,1.499,-0.184,0.120,0.082
H28,-1.738,5.175,-0.027,0.156,-0.275,-0.059
H29,0.101,4.406,-1.554,-0.105,-0.209,0.218
H30,0.864,2.078,-1.469,-0.556,0.116,0.376